Bonds broken and formed (computed, gas phase, 298.15 K, bond dissociation enthalpies in kJ/mol, from a machine-learned potential, ±1.9 kJ/mol):

CN=CC(=O)OC + hydrogen sulfide (S) -> methanethiol (CS) + COC(=O)C=N
Broken: C-N in CN=CC(=O)OC 316.2, S-H in hydrogen sulfide (S) 380.5
Formed: C-S in methanethiol (CS) 311.1, N-H in COC(=O)C=N 388.8
ΔH = 696.7 - 699.9 = -3.2 kJ/mol

CN=CC(C)C + methane (C) -> CN=C(C)C(C)C + hydrogen ([H][H])
Broken: C-H in CN=CC(C)C 405.2, C-H in methane (C) 438.0
Formed: C-C in CN=C(C)C(C)C 363.0, H-H in hydrogen ([H][H]) 435.4
ΔH = 843.2 - 798.4 = 44.8 kJ/mol

CN=CC(F)F + chloromethane (CCl) -> methane (C) + CN=CC(F)(F)Cl
Broken: H-C in CN=CC(F)F 391.9, C-Cl in chloromethane (CCl) 349.7
Formed: H-C in methane (C) 438.0, C-Cl in CN=CC(F)(F)Cl 317.6
ΔH = 741.6 - 755.6 = -14.0 kJ/mol